Computed positions (bohr), relaxed molecules. Atoms in the order of the SMILES, hydrogens last

N#CC/C=C\[C@H]1C[C@@H]1c1ccc(C(F)(F)F)cc1

Bonds of each atom but hydrogen, with their lengths:
N1: C2 2.185
C2: N1 2.185, C3 2.772
C3: C2 2.772, C4 2.858, H19 2.060, H20 2.056
C4: C3 2.858, C5 2.522, H21 2.042
C5: C4 2.522, C6 2.778, H22 2.051
C6: C5 2.778, C7 2.859, C8 2.861, H23 2.044
C7: C6 2.859, C8 2.826, H24 2.041, H25 2.041
C8: C6 2.861, C7 2.826, C9 2.816, H26 2.048
C9: C8 2.816, C10 2.640, C18 2.632
C10: C9 2.640, C11 2.619, H27 2.044
C11: C10 2.619, C12 2.632, H28 2.043
C12: C11 2.632, C13 2.832, C17 2.622
C13: C12 2.832, F14 2.524, F15 2.536, F16 2.533
F14: C13 2.524
F15: C13 2.536
F16: C13 2.533
C17: C12 2.622, C18 2.628, H29 2.041
C18: C9 2.632, C17 2.628, H30 2.044

Double bond: C4=C5
Triple bond: N1#C2
Aromatic bonds: C9:C10, C9:C18, C10:C11, C11:C12, C12:C17, C17:C18

Angles: N1–C2–C3 178°, C2–C3–C4 112°, C3–C4–C5 124°, C4–C5–C6 126°, C5–C6–C7 119°, C5–C6–C8 119°, C7–C6–C8 59°, C6–C7–C8 60°, C6–C8–C7 60°, C6–C8–C9 119°, C7–C8–C9 121°, C8–C9–C10 120°, C8–C9–C18 121°, C10–C9–C18 119°, C9–C10–C11 120°, C10–C11–C12 120°, C11–C12–C13 119°, C11–C12–C17 120°, C13–C12–C17 121°, C12–C13–F14 112°, C12–C13–F15 112°, C12–C13–F16 112°, F14–C13–F15 107°, F14–C13–F16 107°, F15–C13–F16 106°, C12–C17–C18 120°, C9–C18–C17 121°

{"atoms": ["N", "C", "C", "C", "C", "C", "C", "C", "C", "C", "C", "C", "C", "F", "F", "F", "C", "C", "H", "H", "H", "H", "H", "H", "H", "H", "H", "H", "H", "H"],
 "positions": [[-2.659, 2.293, 5.574], [-2.505, 4.189, 4.499], [-2.24, 6.555, 3.08], [0.486, 7.077, 2.399], [1.784, 5.744, 0.696], [0.812, 3.596, -0.773], [1.988, 2.998, -3.309], [2.478, 1.294, -1.109], [1.322, -1.272, -1.0], [0.037, -2.065, 1.166], [-1.004, -4.465, 1.289], [-0.764, -6.102, -0.758], [-1.932, -8.676, -0.583], [-1.338, -10.14, -2.551], [-4.463, -8.55, -0.488], [-1.194, -9.897, 1.51], [0.505, -5.341, -2.922], [1.541, -2.928, -3.034], [-3.419, 6.411, 1.397], [-3.006, 8.08, 4.226], [1.409, 8.593, 3.408], [3.745, 6.245, 0.365], [-1.183, 3.183, -0.602], [3.498, 4.212, -3.95], [0.735, 2.317, -4.769], [4.331, 1.446, -0.251], [-0.174, -0.79, 2.75], [-2.003, -5.063, 2.968], [0.688, -6.617, -4.505], [2.532, -2.326, -4.717]]}

CSC(=O)CC(=O)C(F)(F)F

Bonds of each atom but hydrogen, with their lengths:
C1: S2 3.398, H12 2.053, H13 2.050, H14 2.051
S2: C1 3.398, C3 3.322
C3: S2 3.322, O4 2.279, C5 2.879
O4: C3 2.279
C5: C3 2.879, C6 2.849, H15 2.061, H16 2.059
C6: C5 2.849, O7 2.264, C8 2.917
O7: C6 2.264
C8: C6 2.917, F9 2.523, F10 2.488, F11 2.532
F9: C8 2.523
F10: C8 2.488
F11: C8 2.532

Double bonds: C3=O4, C6=O7

Angles: C1–S2–C3 98°, S2–C3–O4 124°, S2–C3–C5 113°, O4–C3–C5 123°, C3–C5–C6 110°, C5–C6–O7 125°, C5–C6–C8 115°, O7–C6–C8 120°, C6–C8–F9 111°, C6–C8–F10 112°, C6–C8–F11 109°, F9–C8–F10 109°, F9–C8–F11 107°, F10–C8–F11 109°

{"atoms": ["C", "S", "C", "O", "C", "C", "O", "C", "F", "F", "F", "H", "H", "H", "H", "H"],
 "positions": [[1.83, 4.547, -3.488], [3.033, 2.601, -0.975], [0.146, 1.367, 0.111], [-1.876, 1.846, -0.824], [0.428, -0.341, 2.412], [-1.754, -2.168, 2.546], [-3.557, -1.928, 3.894], [-1.519, -4.519, 0.836], [-0.66, -3.885, -1.45], [-3.684, -5.717, 0.58], [0.165, -6.103, 1.868], [3.456, 5.444, -4.364], [0.557, 5.964, -2.73], [0.84, 3.381, -4.854], [2.23, -1.338, 2.343], [0.371, 0.842, 4.096]]}

C=COC(=O)COc1ccccc1

Bonds of each atom but hydrogen, with their lengths:
C1: C2 2.503, H14 2.040, H15 2.035
C2: C1 2.503, O3 2.617, H16 2.037
O3: C2 2.617, C4 2.540
C4: O3 2.540, O5 2.270, C6 2.867
O5: C4 2.270
C6: C4 2.867, O7 2.648, H17 2.061, H18 2.059
O7: C6 2.648, C8 2.585
C8: O7 2.585, C9 2.634, C13 2.627
C9: C8 2.634, C10 2.616, H19 2.041
C10: C9 2.616, C11 2.634, H20 2.042
C11: C10 2.634, C12 2.620, H21 2.042
C12: C11 2.620, C13 2.637, H22 2.042
C13: C8 2.627, C12 2.637, H23 2.041

Double bonds: C1=C2, C4=O5
Aromatic bonds: C8:C9, C8:C13, C9:C10, C10:C11, C11:C12, C12:C13

Angles: C1–C2–O3 119°, C2–O3–C4 117°, O3–C4–O5 125°, O3–C4–C6 112°, O5–C4–C6 123°, C4–C6–O7 115°, C6–O7–C8 117°, O7–C8–C9 115°, O7–C8–C13 124°, C9–C8–C13 120°, C8–C9–C10 120°, C9–C10–C11 120°, C10–C11–C12 119°, C11–C12–C13 121°, C8–C13–C12 119°

{"atoms": ["C", "C", "O", "C", "O", "C", "O", "C", "C", "C", "C", "C", "C", "H", "H", "H", "H", "H", "H", "H", "H", "H", "H"],
 "positions": [[-5.413, -0.214, 4.222], [-4.19, -2.11, 3.139], [-1.605, -1.916, 2.781], [-0.456, -3.845, 1.593], [-1.474, -5.747, 0.888], [2.361, -3.394, 1.304], [3.113, -0.859, 1.438], [2.399, 0.68, -0.512], [3.121, 3.202, -0.28], [2.489, 4.915, -2.154], [1.132, 4.136, -4.273], [0.423, 1.623, -4.489], [1.047, -0.125, -2.616], [-4.436, 1.473, 4.824], [-7.423, -0.36, 4.507], [-5.021, -3.849, 2.481], [2.956, -4.299, -0.449], [3.294, -4.349, 2.871], [4.171, 3.772, 1.375], [3.053, 6.868, -1.961], [0.632, 5.476, -5.73], [-0.631, 0.991, -6.12], [0.461, -2.067, -2.838]]}

O=C(O)C/N=C/C=C/CCO

Bonds of each atom but hydrogen, with their lengths:
O1: C2 2.263
C2: O1 2.263, O3 2.528, C4 2.876
O3: C2 2.528, H12 1.839
C4: C2 2.876, N5 2.737, H13 2.063, H14 2.065
N5: C4 2.737, C6 2.407
C6: N5 2.407, C7 2.747, H15 2.070
C7: C6 2.747, C8 2.531, H16 2.048
C8: C7 2.531, C9 2.821, H17 2.053
C9: C8 2.821, C10 2.886, H18 2.063, H19 2.060
C10: C9 2.886, O11 2.671, H20 2.055, H21 2.071
O11: C10 2.671, H22 1.817

Double bonds: O1=C2, N5=C6, C7=C8

Angles: O1–C2–O3 123°, O1–C2–C4 123°, O3–C2–C4 115°, C2–C4–N5 111°, C4–N5–C6 118°, N5–C6–C7 122°, C6–C7–C8 122°, C7–C8–C9 124°, C8–C9–C10 111°, C9–C10–O11 112°

{"atoms": ["O", "C", "O", "C", "N", "C", "C", "C", "C", "C", "O", "H", "H", "H", "H", "H", "H", "H", "H", "H", "H", "H"],
 "positions": [[-9.937, 1.05, 2.44], [-8.163, 0.56, 1.123], [-8.243, -1.223, -0.668], [-5.658, 1.962, 1.306], [-3.693, 0.612, -0.038], [-1.502, 0.526, 0.956], [0.576, -0.806, -0.249], [2.882, -0.91, 0.79], [5.107, -2.184, -0.387], [6.971, -0.251, -1.443], [5.942, 1.136, -3.48], [-6.562, -1.295, -1.411], [-5.24, 2.299, 3.298], [-5.958, 3.79, 0.394], [-1.1, 1.454, 2.762], [0.171, -1.742, -2.025], [3.202, 0.063, 2.569], [6.081, -3.336, 1.02], [4.494, -3.416, -1.92], [8.624, -1.214, -2.193], [7.606, 1.016, 0.067], [4.401, 1.913, -2.912]]}

C#CC[C@H]1N[C@H]1C(F)(F)F

Bonds of each atom but hydrogen, with their lengths:
C1: C2 2.276, H11 2.005
C2: C1 2.276, C3 2.762
C3: C2 2.762, C4 2.853, H12 2.053, H13 2.063
C4: C3 2.853, N5 2.767, C6 2.794, H14 2.048
N5: C4 2.767, C6 2.759, H15 1.911
C6: C4 2.794, N5 2.759, C7 2.832, H16 2.046
C7: C6 2.832, F8 2.514, F9 2.533, F10 2.529
F8: C7 2.514
F9: C7 2.533
F10: C7 2.529

Triple bond: C1#C2

Angles: C1–C2–C3 178°, C2–C3–C4 111°, C3–C4–N5 117°, C3–C4–C6 125°, N5–C4–C6 59°, C4–N5–C6 61°, C4–C6–N5 60°, C4–C6–C7 125°, N5–C6–C7 117°, C6–C7–F8 114°, C6–C7–F9 110°, C6–C7–F10 110°, F8–C7–F9 107°, F8–C7–F10 108°, F9–C7–F10 107°

{"atoms": ["C", "C", "C", "C", "N", "C", "C", "F", "F", "F", "H", "H", "H", "H", "H", "H"],
 "positions": [[-2.336, -4.864, 2.238], [-0.545, -3.534, 1.786], [1.582, -1.855, 1.253], [0.828, 0.888, 1.475], [2.353, 2.721, 0.072], [-0.313, 2.413, -0.569], [-0.9, 1.476, -3.176], [0.747, -0.208, -4.055], [-0.937, 3.413, -4.808], [-3.194, 0.414, -3.233], [-3.908, -6.049, 2.62], [2.339, -2.227, -0.619], [3.098, -2.219, 2.604], [0.208, 1.429, 3.35], [2.619, 4.332, 1.065], [-1.638, 3.868, -0.009]]}

N#C/C=C(\c1ccc(C#N)cc1)C1CC1

Bonds of each atom but hydrogen, with their lengths:
N1: C2 2.190
C2: N1 2.190, C3 2.696
C3: C2 2.696, C4 2.546, H16 2.041
C4: C3 2.546, C5 2.797, C13 2.805
C5: C4 2.797, C6 2.644, C12 2.640
C6: C5 2.644, C7 2.619, H17 2.042
C7: C6 2.619, C8 2.638, H18 2.040
C8: C7 2.638, C9 2.711, C11 2.637
C9: C8 2.711, N10 2.188
N10: C9 2.188
C11: C8 2.637, C12 2.619, H19 2.040
C12: C5 2.640, C11 2.619, H20 2.042
C13: C4 2.805, C14 2.863, C15 2.833, H21 2.045
C14: C13 2.863, C15 2.832, H22 2.042, H23 2.040
C15: C13 2.833, C14 2.832, H24 2.037, H25 2.038

Double bond: C3=C4
Triple bonds: N1#C2, C9#N10
Aromatic bonds: C5:C6, C5:C12, C6:C7, C7:C8, C8:C11, C11:C12

Angles: N1–C2–C3 178°, C2–C3–C4 124°, C3–C4–C5 123°, C3–C4–C13 121°, C5–C4–C13 116°, C4–C5–C6 120°, C4–C5–C12 121°, C6–C5–C12 119°, C5–C6–C7 121°, C6–C7–C8 120°, C7–C8–C9 120°, C7–C8–C11 120°, C9–C8–C11 120°, C8–C9–N10 180°, C8–C11–C12 120°, C5–C12–C11 121°, C4–C13–C14 119°, C4–C13–C15 123°, C14–C13–C15 60°, C13–C14–C15 60°, C13–C15–C14 61°

{"atoms": ["N", "C", "C", "C", "C", "C", "C", "C", "C", "N", "C", "C", "C", "C", "C", "H", "H", "H", "H", "H", "H", "H", "H", "H", "H"],
 "positions": [[3.214, 4.259, -5.041], [3.422, 3.251, -3.108], [3.781, 2.053, -0.72], [2.084, 0.512, 0.388], [-0.299, -0.261, -0.856], [-2.533, -0.379, 0.554], [-4.789, -1.089, -0.571], [-4.828, -1.731, -3.129], [-7.157, -2.482, -4.295], [-9.038, -3.089, -5.233], [-2.604, -1.661, -4.545], [-0.361, -0.929, -3.409], [2.49, -0.483, 2.979], [1.772, 1.139, 5.226], [4.488, 0.516, 4.721], [5.538, 2.495, 0.22], [-2.506, 0.116, 2.535], [-6.516, -1.15, 0.513], [-2.643, -2.183, -6.517], [1.357, -0.9, -4.512], [2.034, -2.467, 3.174], [1.163, 3.045, 4.821], [0.833, 0.23, 6.793], [5.402, -0.839, 5.937], [5.69, 2.03, 4.077]]}

C#C[C@H](C#N)CC(C)=O

Bonds of each atom but hydrogen, with their lengths:
C1: C2 2.274, H10 2.007
C2: C1 2.274, C3 2.766
C3: C2 2.766, C4 2.780, C6 2.898, H11 2.062
C4: C3 2.780, N5 2.183
N5: C4 2.183
C6: C3 2.898, C7 2.869, H12 2.065, H13 2.060
C7: C6 2.869, C8 2.838, O9 2.287
C8: C7 2.838, H14 2.059, H15 2.051, H16 2.063
O9: C7 2.287

Double bond: C7=O9
Triple bonds: C1#C2, C4#N5

Angles: C1–C2–C3 178°, C2–C3–C4 111°, C2–C3–C6 111°, C4–C3–C6 110°, C3–C4–N5 178°, C3–C6–C7 112°, C6–C7–C8 116°, C6–C7–O9 121°, C8–C7–O9 123°

{"atoms": ["C", "C", "C", "C", "N", "C", "C", "C", "O", "H", "H", "H", "H", "H", "H", "H"],
 "positions": [[6.186, 1.817, -1.588], [4.439, 0.736, -0.613], [2.264, -0.52, 0.546], [2.233, -3.222, -0.108], [2.147, -5.329, -0.673], [-0.226, 0.72, -0.268], [-2.442, -0.18, 1.317], [-5.026, 0.342, 0.267], [-2.105, -1.234, 3.318], [7.743, 2.752, -2.441], [2.398, -0.398, 2.6], [-0.067, 2.764, -0.021], [-0.584, 0.387, -2.269], [-5.156, 2.277, -0.426], [-6.449, -0.004, 1.703], [-5.353, -0.909, -1.34]]}

C[C@H](O)/C=C\c1ccncc1

Bonds of each atom but hydrogen, with their lengths:
C1: C2 2.863, H12 2.054, H13 2.057, H14 2.057
C2: C1 2.863, O3 2.699, C4 2.833, H15 2.066
O3: C2 2.699, H16 1.812
C4: C2 2.833, C5 2.532, H17 2.049
C5: C4 2.532, C6 2.779, H18 2.049
C6: C5 2.779, C7 2.639, C11 2.636
C7: C6 2.639, C8 2.622, H19 2.043
C8: C7 2.622, N9 2.524, H20 2.046
N9: C8 2.524, C10 2.523
C10: N9 2.523, C11 2.626, H21 2.046
C11: C6 2.636, C10 2.626, H22 2.041

Double bond: C4=C5
Aromatic bonds: C6:C7, C6:C11, C7:C8, C8:N9, N9:C10, C10:C11

Angles: C1–C2–O3 106°, C1–C2–C4 112°, O3–C2–C4 109°, C2–C4–C5 128°, C4–C5–C6 127°, C5–C6–C7 120°, C5–C6–C11 124°, C7–C6–C11 117°, C6–C7–C8 120°, C7–C8–N9 124°, C8–N9–C10 116°, N9–C10–C11 124°, C6–C11–C10 119°

{"atoms": ["C", "C", "O", "C", "C", "C", "C", "C", "N", "C", "C", "H", "H", "H", "H", "H", "H", "H", "H", "H", "H", "H"],
 "positions": [[1.262, 0.118, 5.383], [0.5, -1.642, 3.257], [0.176, -4.074, 4.382], [2.49, -1.801, 1.247], [2.359, -0.973, -1.142], [0.26, 0.405, -2.332], [-0.393, -0.118, -4.835], [-2.39, 1.168, -5.946], [-3.749, 2.941, -4.772], [-3.089, 3.473, -2.396], [-1.13, 2.284, -1.113], [-0.176, 0.107, 6.85], [1.506, 2.039, 4.688], [3.04, -0.512, 6.203], [-1.293, -1.018, 2.443], [-0.34, -5.229, 3.084], [4.176, -2.807, 1.834], [3.934, -1.394, -2.383], [0.631, -1.531, -5.898], [-2.926, 0.761, -7.878], [-4.179, 4.935, -1.469], [-0.67, 2.863, 0.789]]}